Heats of reaction (calculated, gas phase, 298.15 K, ±0.8 kcal/mol)

| reaction | reaction enthalpy (kcal/mol) |
| --- | --- |
| CSc1cc2ccc(C3CC3)cc2o1 + chlorine (ClCl) = ClCSc1cc2ccc(C3CC3)cc2o1 + hydrogen chloride (Cl) | -26.3 |
| CSc1cc2ccc(C3CC3)cc2o1 + hydrogen ([H][H]) = CCCc1ccc2cc(SC)oc2c1 | -36.3 |
| CSc1cc2ccc(C3CC3)cc2o1 + hydrogen ([H][H]) = CSc1cc2ccc(C(C)C)cc2o1 | -37.1 |
| CSc1cc2ccc(C3CC3)cc2o1 + chlorine (ClCl) = CSc1cc2cc(Cl)c(C3CC3)cc2o1 + hydrogen chloride (Cl) | -29.1 |
| CSc1cc2ccc(C3CC3)cc2o1 + hydrogen peroxide (OO) = CS(=O)c1cc2ccc(C3CC3)cc2o1 + water (O) | -47.8 |
| CSc1cc2ccc(C3CC3)cc2o1 + chlorine (ClCl) = CSc1cc2ccc(C3CC3)c(Cl)c2o1 + hydrogen chloride (Cl) | -27.8 |
| CSc1cc2ccc(C3CC3)cc2o1 + chlorine (ClCl) = CSc1cc2ccc(C3(Cl)CC3)cc2o1 + hydrogen chloride (Cl) | -29.0 |
| CSc1cc2ccc(C3CC3)cc2o1 + nitric acid (O[N+](=O)[O-]) = CSc1cc2ccc(C3CC3)c([N+](=O)[O-])c2o1 + water (O) | -24.8 |
| CSc1cc2ccc(CN)cc2o1 + hydrogen peroxide (OO) = CS(=O)c1cc2ccc(CN)cc2o1 + water (O) | -47.2 |
| CSc1cc2ccc(CN)cc2o1 + chlorine (ClCl) = NCc1ccc2cc(SCCl)oc2c1 + hydrogen chloride (Cl) | -26.8 |
| CSc1cc2ccc(CN)cc2o1 + methane (C) = methylamine (CN) + CSc1cc2ccc(C)cc2o1 | 4.0 |
| CSc1cc2ccc(CN)cc2o1 + chlorine (ClCl) = CSc1cc2ccc(CN)c(Cl)c2o1 + hydrogen chloride (Cl) | -28.5 |
| CSc1cc2ccc(CN)cc2o1 + nitric acid (O[N+](=O)[O-]) = CSc1oc2cc(CN)ccc2c1[N+](=O)[O-] + water (O) | -29.7 |
| CSc1cc2ccc(CN)cc2o1 + chlorine (ClCl) = CSc1cc2c(Cl)cc(CN)cc2o1 + hydrogen chloride (Cl) | -29.6 |
| CSc1cc2ccc(CN)cc2o1 + nitric acid (O[N+](=O)[O-]) = CSc1cc2ccc(CN)c([N+](=O)[O-])c2o1 + water (O) | -25.0 |
| CSc1cc2ccc(CN)cc2o1 + chlorine (ClCl) = CSc1cc2ccc(C(N)Cl)cc2o1 + hydrogen chloride (Cl) | -34.2 |
| CSc1cc2ccc(F)cc2o1 + chlorine (ClCl) = CSc1oc2cc(F)ccc2c1Cl + hydrogen chloride (Cl) | -26.4 |
| CSc1cc2ccc(F)cc2o1 + nitric acid (O[N+](=O)[O-]) = CSc1cc2ccc(F)c([N+](=O)[O-])c2o1 + water (O) | -19.7 |
| CSc1cc2ccc(F)cc2o1 + nitric acid (O[N+](=O)[O-]) = CSc1oc2cc(F)ccc2c1[N+](=O)[O-] + water (O) | -28.6 |
| CSc1cc2ccc(F)cc2o1 + hydrogen peroxide (OO) = CS(=O)c1cc2ccc(F)cc2o1 + water (O) | -47.0 |
| CSc1cc2ccc(F)cc2o1 + chlorine (ClCl) = Fc1ccc2cc(SCCl)oc2c1 + hydrogen chloride (Cl) | -26.4 |
| CSc1cc2ccc(F)cc2o1 + chlorine (ClCl) = CSc1cc2ccc(F)c(Cl)c2o1 + hydrogen chloride (Cl) | -25.1 |